Electron affinities of radicals (calculated, isolated molecules, 298.15 K, ±1.7 kJ/mol)

radical: anion; electron affinity (kJ/mol)
N#C[C]1C=C1: N#C[C-]1C=C1; 99.6